# Bond lengths and angles of CC(=O)[C@H](C(C)C)[P@](C)c1nnn([C@](C)(CN)C(C)(C)C)n1 (calculated, isolated molecules, atoms numbered as in the SMILES, hydrogens last)

bond: length (Å)
C1-C2: 1.507
C2=O3: 1.215
C2-C4: 1.514
C4-C5: 1.538
C5-C6: 1.526
C5-C7: 1.525
C4-P8: 1.879
P8-C9: 1.831
P8-C10: 1.820
C10:N11: 1.355
N11:N12: 1.312
N12:N13: 1.323
N13-C14: 1.481
C14-C15: 1.525
C14-C16: 1.538
C16-N17: 1.462
C14-C18: 1.568
C18-C19: 1.533
C18-C20: 1.532
C18-C21: 1.532
N13:N22: 1.323
N22:C10: 1.333

angle: value (degrees)
C1-C2-O3: 121.4
C1-C2-C4: 117.4
O3-C2-C4: 121.2
C2-C4-C5: 111.7
C2-C4-P8: 110.5
C5-C4-P8: 111.4
C4-C5-C6: 109.5
C4-C5-C7: 112.3
C6-C5-C7: 109.8
C4-P8-C9: 102.0
C4-P8-C10: 99.0
C9-P8-C10: 98.8
P8-C10-N11: 122.5
P8-C10-N22: 125.9